Enthalpies of homolysis, calculated (isolated molecules, 298.15 K, some bonds left out, machine-learned potential, ±0.02 eV)

CS[SiH2]CCC#N:

bond,radicals formed,enthalpy of homolysis (eV)
C-S,[CH3] + N#CCC[SiH2][S],3.206
S-Si,C[S] + N#CCC[SiH2],3.789
C-Si,CS[SiH2] + [CH2]CC#N,3.741
C-C,[CH2][SiH2]SC + [CH2]C#N,3.474
C-C,[CH2]C[SiH2]SC + [C]#N,5.130
C-H,[CH2]S[SiH2]CCC#N + [H],4.133
Si-H,CS[SiH]CCC#N + [H],3.935
C-H,CS[SiH2][CH]CC#N + [H],4.251
C-H,CS[SiH2]C[CH]C#N + [H],3.942

CP(C)(=O)C=CCC=O:

bond,radicals formed,enthalpy of homolysis (eV)
C-P,[CH3] + C[P](=O)C=CCC=O,3.700
C-P,C[P](C)=O + [CH]=CCC=O,4.194
C-C,[CH]=CP(C)(C)=O + [CH2]C=O,4.052
C-C,[CH2]C=CP(C)(C)=O + [CH]=O,2.972
C-H,[CH2]P(C)(=O)C=CCC=O + [H],4.459
C-H,CP(C)(=O)[C]=CCC=O + [H],4.604
C-H,CP(C)(=O)C=[C]CC=O + [H],4.576
C-H,CP(C)(=O)C=C[CH]C=O + [H],3.481
C-H,CP(C)(=O)C=CC[C]=O + [H],3.886

O=CCOC(=O)CS:

bond,radicals formed,enthalpy of homolysis (eV)
C-C,[CH]=O + [CH2]OC(=O)CS,3.521
C-O,[CH2]C=O + [O]C(=O)CS,3.479
C-O,[O]CC=O + O=[C]CS,4.300
C-C,O=[C]OCC=O + [CH2]S,3.784
C-S,[CH2]C(=O)OCC=O + [SH],3.003
C-H,O=[C]COC(=O)CS + [H],3.896
C-H,O=C[CH]OC(=O)CS + [H],3.869
C-H,O=CCOC(=O)[CH]S + [H],3.654
S-H,O=CCOC(=O)C[S] + [H],3.810

CN(C)C(=O)C(=O)Br:

bond,radicals formed,enthalpy of homolysis (eV)
C-N,[CH3] + C[N]C(=O)C(=O)Br,4.004
C-N,C[N]C + O=[C]C(=O)Br,3.978
C-Br,CN(C)C(=O)[C]=O + [Br],2.845
C-H,[CH2]N(C)C(=O)C(=O)Br + [H],4.100